## Calculated reaction enthalpies from bond strengths (gas phase, 298.15 K, bond dissociation enthalpies in kJ/mol, ±2 kJ/mol)

C#Cc1ccc(C)cc1 ((4-methylphenyl)acetylene) + OO (hydrogen peroxide) → Cc1ccc(O)cc1 + C#CO (hydroxyacetylene): ΔH -181.6 kJ/mol
  broken: C-C in C#Cc1ccc(C)cc1 ((4-methylphenyl)acetylene) 586.4, O-O in OO (hydrogen peroxide) 209.5
  formed: C-O in Cc1ccc(O)cc1 465.2, C-O in C#CO (hydroxyacetylene) 512.3

COC(=O)CN=CCS + O (water) → ON=CCS + COC(C)=O (methyl acetate): ΔH 118.3 kJ/mol
  broken: N-C in COC(=O)CN=CCS 294.5, O-H in O (water) 496.4
  formed: N-O in ON=CCS 260.5, C-H in COC(C)=O (methyl acetate) 412.1